Isomers (computed, gas phase, 298.15 K):

**C7H12O5 (±0.9 kJ/mol)**

| isomer | ΔH relative to the lowest isomer listed (kJ/mol) |
| --- | --- |
| COO[C@@H]1C[C@@H](OC(C)=O)CO1 | 0.0 |
| COO[C@@H]1C[C@H](OC(C)=O)CO1 | 4.9 |

**C13H15NS (±3 kJ/mol)**

| isomer | ΔH relative to the lowest isomer listed (kJ/mol) |
| --- | --- |
| CC(C)(C)c1csc(-c2ccccc2)n1 | 0.0 |
| CC(C)(C)c1nc(-c2ccccc2)cs1 | 1.9 |
| CC(C)c1nc(Cc2ccccc2)cs1 | 17.8 |
| CC(C)c1csc(Cc2ccccc2)n1 | 19.9 |

**C7H17N3 (±0.8 kJ/mol)**

| isomer | ΔH relative to the lowest isomer listed (kJ/mol) |
| --- | --- |
| CC[C@@H]1C[C@H](NN)CCN1 | 0.0 |
| CC[C@@H]1C[C@@H](NN)CCN1 | 7.6 |

**C6H10O2S (±1.7 kJ/mol)**

| isomer | ΔH relative to the lowest isomer listed (kJ/mol) |
| --- | --- |
| CC(=O)CCSC(C)=O | 0.0 |
| COC(=O)C/C=C\SC | 71.3 |
| C=C[C@@H]1C[C@H]1S(C)(=O)=O | 188.5 |
| C#CCCCS(C)(=O)=O | 214.7 |
| CSCO/C=C/[C@@H]1CO1 | 257.0 |
| C[S@@](=O)CC=C=CCO | 261.4 |

**C6H11NO2 (±0.8 kJ/mol)**

| isomer | ΔH relative to the lowest isomer listed (kJ/mol) |
| --- | --- |
| N[C@@H]1CC[C@@H](CO)C1=O | 0.0 |
| N[C@@H]1CC[C@H](CO)C1=O | 2.5 |

**C7H8BrN5O3S (±1.1 kJ/mol)**

| isomer | ΔH relative to the lowest isomer listed (kJ/mol) |
| --- | --- |
| CN[C@@]1(/C(N)=N/O)c2nnsc2[C@]1(Br)C(=O)O | 0.0 |
| CN[C@@]1(/C(N)=N/O)c2nnsc2[C@@]1(Br)C(=O)O | 2.6 |
| CN[C@@]1(/C(N)=N\O)c2nnsc2[C@@]1(Br)C(=O)O | 24.5 |
| CN[C@@]1(/C(N)=N\O)c2nnsc2[C@]1(Br)C(=O)O | 25.0 |

**C13H19NO (±1 kJ/mol)**

| isomer | ΔH relative to the lowest isomer listed (kJ/mol) |
| --- | --- |
| OC[C@@H]1CCC[C@H](Cc2ccccc2)N1 | 0.0 |
| OC[C@@H]1CCC[C@@H](Cc2ccccc2)N1 | 12.8 |

**C8H7N3O3S (±1 kJ/mol)**

| isomer | ΔH relative to the lowest isomer listed (kJ/mol) |
| --- | --- |
| N#CNS(=O)(=O)c1ccc(/C=N/O)cc1 | 0.0 |
| N#CNS(=O)(=O)c1ccc(/C=N\O)cc1 | 10.5 |